## Computed bond lengths and angles of C=C/C=C(\C(=O)Br)c1ccccc1 (gas phase, atoms numbered as in the SMILES, hydrogens last)

| bond | length (Å) |
| --- | --- |
| C1=C2 | 1.340 |
| C2-C3 | 1.449 |
| C3=C4 | 1.351 |
| C4-C5 | 1.485 |
| C5=O6 | 1.185 |
| C5-Br7 | 1.967 |
| C4-C8 | 1.475 |
| C8:C9 | 1.396 |
| C9:C10 | 1.389 |
| C10:C11 | 1.391 |
| C11:C12 | 1.391 |
| C12:C13 | 1.388 |
| C13:C8 | 1.397 |
| C1-H14 | 1.079 |
| C1-H15 | 1.082 |
| C2-H16 | 1.081 |
| C3-H17 | 1.085 |
| C9-H18 | 1.081 |
| C10-H19 | 1.081 |
| C11-H20 | 1.081 |
| C12-H21 | 1.081 |
| C13-H22 | 1.082 |

| angle | value (degrees) |
| --- | --- |
| C1-C2-C3 | 121.4 |
| C2-C3-C4 | 127.5 |
| C3-C4-C5 | 118.8 |
| C3-C4-C8 | 122.5 |
| C5-C4-C8 | 118.7 |
| C4-C5-O6 | 127.9 |
| C4-C5-Br7 | 112.6 |
| O6-C5-Br7 | 119.4 |
| C4-C8-C9 | 120.8 |
| C4-C8-C13 | 120.1 |
| C9-C8-C13 | 119.0 |
| C8-C9-C10 | 120.4 |
| C9-C10-C11 | 120.2 |
| C10-C11-C12 | 119.8 |